**Tautomers (calculated, isolated molecules, 298.15 K, machine-learned potential, ±1.5 kJ/mol)**

tautomer A: tautomer B, ΔH (A to B) (kJ/mol), ΔG (A to B) (kJ/mol)
ONc1nc(O)no1: O=c1[nH]oc(=NO)[nH]1, -6, -7
ONc1nc(O)no1: ON=c1nc(O)[nH]o1, 51, 51
ONc1nc(O)no1: ON=c1[nH]c(O)no1, 26, 24
ONc1nc(O)no1: O=c1nc(NO)o[nH]1, 7, 8